# Tautomers, calculated (isolated molecules, 298.15 K, ±0.02 eV)

| tautomer A | tautomer B | ΔH (A to B) (eV) | ΔG (A to B) (eV) |
| --- | --- | --- | --- |
| [N-]=[N+]=NC(=O)CC(O)CC=O | [N-]=[N+]=NC(=O)CC(O)C=CO | 0.307 | 0.346 |
| [N-]=[N+]=NC(=O)CC(O)CC=O | [N-]=[N+]=NC(O)=CC(O)C=CO | 1.181 | 1.185 |
| [N-]=[N+]=NC(=O)CC(O)CC=O | [N-]=[N+]=NC(O)=CC(O)CC=O | 0.758 | 0.787 |
| [N-]=[N+]=NC(=O)CC(O)CCN | [N-]=[N+]=NC(O)=CC(O)CCN | 0.569 | 0.591 |
| [N-]=[N+]=NC(=O)CC(O)Cc1ccccc1 | [N-]=[N+]=NC(O)=CC(O)Cc1ccccc1 | 0.767 | 0.775 |
| [N-]=[N+]=NCC(O)CC(N)=O | [N-]=[N+]=NCC(O)CC(=N)O | 0.608 | 0.639 |
| [N-]=[N+]=NCC(O)CC(N)=O | [N-]=[N+]=NCC(O)C=C(N)O | 0.935 | 0.965 |
| [N-]=[N+]=NCC(O)C[N+](=O)[O-] | [N-]=[N+]=NCC(O)C=[N+]([O-])O | 0.507 | 0.508 |
| C=CCCC(=NCC=O)OC | C=CCCC(=NC=CO)OC | 0.014 | 0.019 |
| C=CCCC(=NCCC(C)=O)OC | C=CCCC(=NCC=C(C)O)OC | 0.295 | 0.298 |
| C=CCCC(=NCCC(C)=O)OC | C=CCCC(=NCCC(=C)O)OC | 0.390 | 0.402 |
| C=CCCN=C(CC=O)OC | C=CCCN=C(C=CO)OC | 0.044 | 0.058 |
| C=CCCN=C(CC=O)OC | C=CCCNC(=CC=O)OC | -0.228 | -0.201 |
| CC#CCN=C(CC(N)=O)OC | CC#CCNC(=CC(N)=O)OC | 0.092 | 0.046 |
| CC#CCN=C(CC(N)=O)OC | CC#CCN=C(C=C(N)O)OC | 0.474 | 0.458 |
| CC#CCN=C(CC(N)=O)OC | CC#CCN=C(CC(=N)O)OC | 0.560 | 0.551 |
| CC#CCN=C(CC(N)=O)OC | CC#CCNC(=CC(=N)O)OC | 0.726 | 0.683 |
| CCN=C(COC(C)=O)OC | C=C(O)OCC(=NCC)OC | 1.217 | 1.251 |
| CN=C(CNC(C)=O)OC | CN=C(CN=C(C)O)OC | 0.517 | 0.561 |
| CN=C(CNC(C)=O)OC | C=C(O)NCC(=NC)OC | 1.109 | 1.142 |
| CN=C(COC(C)=O)OC | C=C(O)OCC(=NC)OC | 1.132 | 1.151 |